Bonds broken and formed, computed (gas phase, 298.15 K, bond dissociation enthalpies in kcal/mol, machine-learned potential, ±0.5 kcal/mol):

CN(C[N+](=O)[O-])C(=O)CF + chloromethane, CCl -> CN(C)C(=O)CF + O=[N+]([O-])CCl: ΔH 8.5 kcal/mol
  broken: N-C in CN(C[N+](=O)[O-])C(=O)CF 91.2, C-Cl in chloromethane, CCl 83.6
  formed: N-C in CN(C)C(=O)CF 89.1, C-Cl in O=[N+]([O-])CCl 77.2